**Calculated bonds broken and formed (isolated molecules, 298.15 K, bond dissociation enthalpies in kJ/mol, from a machine-learned potential, ±1.9 kJ/mol)**

CC=CN=[N+]=[N-] + OO -> O + [N-]=[N+]=NC=CCO: ΔH -250.9 kJ/mol
  broken: H-C in CC=CN=[N+]=[N-] 353.8, O-O in OO 209.5
  formed: H-O in O 496.4, C-O in [N-]=[N+]=NC=CCO 317.8

COC=CCCl + O -> COO + C=CCCl: ΔH 270.7 kJ/mol
  broken: O-C in COC=CCCl 425.6, O-H in O 496.4
  formed: O-O in COO 184.3, C-H in C=CCCl 467.0

NCS(=O)(=O)NCCO + ClCl -> NC(Cl)S(=O)(=O)NCCO + Cl: ΔH -114.1 kJ/mol
  broken: C-H in NCS(=O)(=O)NCCO 381.6, Cl-Cl in ClCl 242.0
  formed: C-Cl in NC(Cl)S(=O)(=O)NCCO 306.6, H-Cl in Cl 431.1

O=C(O)CC=CS + N -> NC(=O)O + CC=CS: ΔH -24.7 kJ/mol
  broken: C-C in O=C(O)CC=CS 314.9, N-H in N 448.6
  formed: C-N in NC(=O)O 435.2, C-H in CC=CS 353.0